## Geometry and vibrations (calculated, gas phase, Å, at the energy minimum)

### C[C@@H]([C@@H]1C[C@@H](S)C[C@H]1CCO)[C@@H]1CN[C@]2(N)OCC[C@]2(Br)C[C@@H]1C, C18H33BrN2O2S

57
C[C@@H]([C@@H]1C[C@@H](S)C[C@H]1CCO)[C@@H]1CN[C@]2(N)OCC[C@]2(Br)C[C@@H]1C
H -2.88 0.75 -3.19
C 0.29 1.88 -1.70
O -4.44 0.90 -0.27
C -1.54 3.10 -2.62
N 1.04 -2.41 0.27
H -0.85 -1.04 3.90
C 1.46 -1.26 2.63
H -1.41 2.97 0.76
H 3.72 -0.80 -0.69
H 1.01 -3.20 -0.37
H -0.94 -1.85 0.04
H -3.16 -0.51 -1.09
H -1.26 -1.84 2.38
H 2.51 -4.07 2.03
H 4.24 -4.30 1.64
H 4.74 -1.98 2.13
H -1.40 4.06 -2.11
C -3.27 1.26 -2.31
H 0.14 -1.16 -1.18
C -0.97 1.19 -1.18
C 3.72 -2.29 2.37
C 3.41 -3.59 1.64
H -2.60 2.60 -0.80
H 1.12 0.36 0.37
H 0.62 2.66 -1.00
C -0.94 0.89 0.33
C 0.30 -0.34 2.20
H 1.10 -2.28 2.71
C -0.80 2.17 1.16
O 3.21 -3.16 0.31
S -0.32 1.41 -4.39
C -3.91 0.23 -1.41
H -4.70 -0.29 -1.95
H -1.82 -0.19 2.71
H 0.52 3.36 -3.30
C -0.99 -0.88 2.83
H 0.96 1.01 -4.41
C -2.16 2.07 -1.65
C 0.05 -1.40 -0.12
H 3.62 -2.35 3.45
H 1.79 -0.95 3.63
H -4.90 0.26 0.27
C -0.15 2.57 -2.99
H 1.13 1.19 -1.84
H -1.07 0.25 -1.72
H -4.06 1.95 -2.66
C 2.70 -1.33 1.76
C 2.42 -1.97 0.33
H -2.17 3.29 -3.49
H -1.91 0.43 0.58
H 2.72 -1.70 -1.62
Br 3.52 0.46 1.67
N 2.77 -1.14 -0.78
H 0.50 0.63 2.64
H 0.23 2.51 1.19
C 0.18 -0.11 0.68
H -1.12 2.01 2.19

Vibrational wavenumbers, cm⁻¹: 19, 26, 42, 53, 63, 79, 90, 110, 132, 138, 156, 171, 180, 202, 210, 221, 238, 245, 257, 264, 266, 271, 279, 287, 297, 303, 311, 344, 346, 368, 382, 399, 419, 437, 465, 471, 507, 513, 538, 575, 600, 623, 631, 640, 655, 692, 737, 744, 769, 786, 815, 850, 855, 874, 886, 890, 917, 925, 936, 946, 961, 964, 971, 980, 992, 1003, 1015, 1027, 1031, 1042, 1052, 1053, 1076, 1091, 1097, 1102, 1105, 1113, 1122, 1144, 1154, 1164, 1168, 1176, 1187, 1208, 1219, 1226, 1235, 1240, 1255, 1257, 1270, 1276, 1288, 1294, 1297, 1307, 1311, 1318, 1327, 1333, 1336, 1340, 1350, 1362, 1374, 1380, 1382, 1392, 1394, 1400, 1404, 1407, 1418, 1422, 1429, 1453, 1470, 1481, 1483, 1486, 1492, 1499, 1502, 1507, 1511, 1516, 1518, 1525, 1529, 1650, 2697, 3002, 3016, 3025, 3026, 3028, 3030, 3032, 3036, 3038, 3040, 3045, 3047, 3054, 3065, 3071, 3073, 3075, 3086, 3087, 3090, 3092, 3096, 3098, 3109, 3114, 3120, 3124, 3135, 3492, 3531, 3583, 3857
Zero-point energy: 316.4 kcal/mol
Entropy at 298.15 K (vibrations below 60 cm^-1 counted as 60): 702.9 J/(mol K)
Rotational constants (GHz): 0.294, 0.113, 0.104

### C[C@@H]([C@@H]1C[C@@H](S)C[C@H]1CCO)[C@H]1CN[C@]2(N)OCC[C@@]2(Br)C[C@H]1C, C18H33BrN2O2S

57
C[C@@H]([C@@H]1C[C@@H](S)C[C@H]1CCO)[C@H]1CN[C@]2(N)OCC[C@@]2(Br)C[C@H]1C
H -1.63 0.50 -2.09
H -2.14 0.53 -0.44
S -1.53 2.55 4.44
H 1.12 2.07 -0.06
H -0.45 3.82 -0.54
C 1.16 0.09 -1.60
N -1.39 -1.74 -3.48
H -0.75 -5.24 -1.84
C -0.74 2.81 -0.82
H -0.48 -0.87 2.03
H -1.19 3.82 1.81
C 0.34 -2.43 -1.94
H -2.26 3.64 4.16
C 1.34 1.17 -2.67
H 2.26 -1.63 -2.31
H 0.47 1.22 -3.33
C -0.05 -0.32 2.87
C -0.34 1.81 1.45
H 1.97 2.33 3.38
C 1.23 -1.28 -2.34
C -1.19 -2.19 -2.11
H 1.81 -1.89 1.98
C -0.02 0.34 -0.63
C 0.50 -3.70 -2.77
Br 0.68 -2.99 -0.07
H -2.39 -1.77 -3.64
H 0.15 -0.34 0.20
H 2.04 0.13 -0.96
H 1.01 -1.12 -3.40
C 0.59 0.97 2.38
H -1.10 -0.78 -3.61
H 2.21 0.92 -3.29
C -0.83 -4.42 -2.55
O 2.09 -1.52 2.82
C -0.04 3.06 3.52
C -0.30 3.23 2.03
C -1.44 0.05 -1.12
H -0.88 -0.10 3.54
H 0.35 3.96 3.98
O -1.75 -3.47 -1.99
C 0.97 1.91 3.54
H 0.42 -2.17 3.88
H -1.81 2.72 -0.61
H -1.24 -4.81 -3.49
N -1.86 -1.35 -1.16
H 1.49 0.71 1.83
C 0.93 -1.24 3.59
H -1.80 -1.78 -0.25
H 1.00 1.40 4.51
H 1.36 -4.29 -2.46
H 0.56 3.77 1.60
H 1.51 2.15 -2.25
C 0.06 1.77 -0.03
H 0.62 -3.41 -3.81
H -1.36 1.43 1.55
H 1.30 -0.77 4.50
H -0.61 2.72 -1.89

Vibrational wavenumbers, cm⁻¹: 14, 28, 43, 55, 69, 83, 108, 112, 124, 138, 148, 153, 177, 198, 204, 220, 229, 245, 252, 267, 282, 286, 294, 305, 326, 342, 345, 353, 360, 365, 373, 377, 416, 434, 450, 473, 505, 541, 544, 571, 584, 622, 649, 653, 673, 695, 732, 742, 784, 789, 801, 848, 856, 878, 881, 889, 913, 919, 930, 934, 955, 959, 965, 977, 983, 999, 1005, 1012, 1030, 1055, 1059, 1072, 1081, 1086, 1101, 1104, 1116, 1117, 1126, 1143, 1148, 1166, 1168, 1179, 1184, 1199, 1213, 1224, 1228, 1242, 1249, 1255, 1255, 1288, 1292, 1295, 1300, 1307, 1314, 1318, 1328, 1337, 1346, 1348, 1353, 1356, 1366, 1370, 1373, 1385, 1388, 1400, 1402, 1405, 1415, 1419, 1424, 1427, 1480, 1481, 1488, 1490, 1493, 1499, 1500, 1501, 1510, 1519, 1519, 1524, 1529, 1642, 2698, 2991, 3002, 3012, 3015, 3019, 3024, 3027, 3029, 3042, 3044, 3050, 3054, 3066, 3068, 3075, 3083, 3086, 3090, 3092, 3094, 3098, 3100, 3106, 3112, 3112, 3129, 3137, 3142, 3497, 3527, 3588, 3803
Zero-point energy: 316.5 kcal/mol
Entropy at 298.15 K (vibrations below 60 cm^-1 counted as 60): 698.3 J/(mol K)
Rotational constants (GHz): 0.317, 0.122, 0.106

### C[C@@H]1C[C@@]2(C#N)C[C@@H](B(O)O)CN(CO)[C@@H]2[C@H](B(O)O)N1, C11H21B2N3O5

42
C[C@@H]1C[C@@]2(C#N)C[C@@H](B(O)O)CN(CO)[C@@H]2[C@H](B(O)O)N1
B -2.02 0.70 -1.87
O 3.90 -0.06 2.68
H 2.00 1.10 -2.78
N -1.28 2.27 1.28
H -0.64 -2.14 1.50
C 1.28 0.34 -2.49
H -0.90 -1.04 -2.33
H -1.73 -2.53 -0.94
N 0.98 0.56 -1.08
H 2.68 -1.01 -2.63
H 2.74 -0.39 -0.39
H 1.56 1.90 1.22
H 0.81 0.11 2.79
C -2.47 -1.44 0.61
C -3.55 -0.39 0.81
H 3.89 2.73 1.27
O -1.46 1.92 -1.99
O -3.30 0.52 -2.30
C -0.87 1.21 1.09
H 2.88 1.33 -0.78
C 0.05 -0.44 -0.54
H 3.29 -0.79 2.77
H -4.45 -0.68 0.27
B 3.42 0.95 1.91
C 2.23 0.58 -0.31
H -1.51 -0.97 2.50
C -0.28 -0.13 0.93
C -1.22 -0.61 -1.38
C 2.02 0.90 1.16
H 0.38 0.48 -3.08
H -3.56 -0.39 -2.11
C 1.03 -0.11 1.74
H 0.55 -1.43 -0.51
H 1.45 -1.12 1.69
H -2.90 -2.40 0.92
C -1.22 -1.21 1.47
H -0.60 1.95 -1.57
H -3.26 0.60 0.46
O 1.74 -0.96 -2.81
O 4.27 2.01 1.77
N -2.14 -1.61 -0.82
H -3.80 -0.31 1.87

Vibrational wavenumbers, cm⁻¹: 18, 43, 72, 85, 93, 113, 123, 131, 142, 148, 158, 194, 221, 251, 254, 258, 276, 290, 298, 326, 355, 393, 408, 412, 423, 440, 455, 491, 496, 505, 525, 553, 575, 578, 627, 642, 665, 682, 695, 723, 739, 748, 799, 807, 836, 857, 895, 902, 928, 947, 968, 982, 1006, 1015, 1021, 1032, 1044, 1057, 1082, 1095, 1104, 1109, 1120, 1132, 1140, 1164, 1165, 1184, 1196, 1231, 1240, 1265, 1292, 1303, 1305, 1340, 1344, 1351, 1356, 1363, 1375, 1376, 1387, 1396, 1405, 1416, 1418, 1430, 1434, 1452, 1475, 1478, 1489, 1502, 1505, 1508, 1510, 1526, 2281, 2926, 2928, 3000, 3011, 3022, 3023, 3047, 3052, 3060, 3066, 3073, 3079, 3124, 3150, 3161, 3512, 3747, 3784, 3855, 3896, 3900
Zero-point energy: 220.7 kcal/mol
Entropy at 298.15 K (vibrations below 60 cm^-1 counted as 60): 609.9 J/(mol K)
Rotational constants (GHz): 0.493, 0.233, 0.202

### C[C@@H]1C[C@@]2(C#N)C[C@@H](B(O)O)CN(CO)[C@H]2[C@H](B(O)O)N1, C11H21B2N3O5

42
C[C@@H]1C[C@@]2(C#N)C[C@@H](B(O)O)CN(CO)[C@H]2[C@H](B(O)O)N1
C -1.52 -1.45 -1.06
H -2.68 0.89 -0.18
H 1.06 -0.59 -1.54
C -1.16 -2.33 0.12
H -1.43 -4.37 0.78
H -2.75 -3.75 -0.23
N -1.25 1.10 -3.31
C 0.60 -0.12 -0.66
H 2.66 1.05 -2.52
H 3.06 0.95 0.25
H -1.40 4.55 2.62
B 2.40 -1.37 0.88
C -1.63 0.82 0.10
H 0.73 -2.84 -0.42
H -3.46 2.33 1.27
O 3.09 0.70 -1.73
H 3.63 -1.85 2.29
C -0.92 -0.04 -0.96
H -1.12 2.72 -0.70
O 2.71 -1.57 2.19
H -1.21 -4.19 -0.97
B -1.66 3.10 1.36
C -0.99 2.20 0.25
C 0.88 -1.04 0.54
H 2.78 2.44 -0.66
H 0.98 3.04 0.44
O -0.89 4.04 1.98
O -2.97 3.01 1.73
H -1.15 -1.92 -1.97
N 0.28 -2.37 0.36
C 0.51 2.06 0.46
C 2.55 1.38 -0.62
H -1.61 -1.93 1.04
H 3.21 -1.14 -0.91
H -1.59 0.28 1.06
C -1.67 -3.75 -0.08
H -2.61 -1.36 -1.17
H 0.72 1.64 1.46
C -1.09 0.62 -2.27
N 1.11 1.25 -0.60
O 3.37 -1.57 -0.06
H 0.43 -0.62 1.45

Vibrational wavenumbers, cm⁻¹: 15, 42, 61, 74, 87, 101, 119, 126, 139, 159, 189, 196, 207, 231, 245, 257, 270, 296, 311, 318, 349, 372, 386, 408, 422, 446, 461, 474, 490, 509, 517, 519, 560, 575, 594, 598, 620, 640, 656, 662, 690, 767, 788, 836, 851, 886, 900, 915, 936, 946, 959, 997, 1016, 1033, 1037, 1041, 1060, 1081, 1083, 1085, 1102, 1109, 1116, 1143, 1153, 1170, 1187, 1192, 1220, 1221, 1235, 1245, 1270, 1275, 1318, 1322, 1328, 1332, 1365, 1369, 1371, 1387, 1391, 1395, 1402, 1408, 1415, 1417, 1426, 1444, 1452, 1482, 1488, 1490, 1505, 1509, 1516, 1552, 2280, 2952, 2997, 3005, 3017, 3021, 3028, 3031, 3034, 3053, 3058, 3069, 3078, 3090, 3108, 3135, 3469, 3763, 3801, 3848, 3849, 3892
Zero-point energy: 220.0 kcal/mol
Entropy at 298.15 K (vibrations below 60 cm^-1 counted as 60): 617.8 J/(mol K)
Rotational constants (GHz): 0.357, 0.249, 0.214